Enthalpies of homolysis, calculated (gas phase, 298.15 K, some bonds left out, ±0.6 kcal/mol)

CC(=O)Nc1nc(Cc2ccccc2)co1:

| bond | radicals formed | enthalpy of homolysis (kcal/mol) |
| --- | --- | --- |
| C-H | CC(=O)Nc1nc(Cc2ccccc2)[c]o1 + [H] (hydrogen atom) | 122.4 |
| C-N | CC([NH])=O + [c]1nc(Cc2ccccc2)co1 | 117.3 |
| C-H | CC(=O)Nc1nc(Cc2cc[c]cc2)co1 + [H] (hydrogen atom) | 112.9 |
| C-H | CC(=O)Nc1nc(Cc2[c]cccc2)co1 + [H] (hydrogen atom) | 112.5 |
| C-H | CC(=O)Nc1nc(Cc2c[c]ccc2)co1 + [H] (hydrogen atom) | 112.5 |
| C-C | CC(=O)Nc1n[c]co1 + [CH2]c1ccccc1 (benzyl radical) | 99.2 |
| C-H | [CH2]C(=O)Nc1nc(Cc2ccccc2)co1 + [H] (hydrogen atom) | 97.2 |
| N-H | CC(=O)[N]c1nc(Cc2ccccc2)co1 + [H] (hydrogen atom) | 92.3 |
| C-C | [CH2]c1coc(NC(C)=O)n1 + [c]1ccccc1 (phenyl radical) | 90.8 |
| C-C | [CH3] (methyl radical) + O=[C]Nc1nc(Cc2ccccc2)co1 | 89.6 |
| C-H | CC(=O)Nc1nc([CH]c2ccccc2)co1 + [H] (hydrogen atom) | 80.5 |
| C-N | C[C]=O (acetyl radical) + [NH]c1nc(Cc2ccccc2)co1 | 76.8 |

Nc1ccc(CC=C=O)cc1:

| bond | radicals formed | enthalpy of homolysis (kcal/mol) |
| --- | --- | --- |
| C-H | Nc1[c]cc(CC=C=O)cc1 + [H] (hydrogen atom) | 113.0 |
| C-H | Nc1c[c]c(CC=C=O)cc1 + [H] (hydrogen atom) | 112.8 |
| C-N | [NH2] (amino radical) + O=C=CCc1cc[c]cc1 | 104.1 |
| C-H | Nc1ccc(C[C]=C=O)cc1 + [H] (hydrogen atom) | 101.3 |
| C-C | Nc1cc[c]cc1 + [CH2]C=C=O | 91.8 |
| N-H | [NH]c1ccc(CC=C=O)cc1 + [H] (hydrogen atom) | 90.3 |
| C-H | Nc1ccc([CH]C=C=O)cc1 + [H] (hydrogen atom) | 79.5 |
| C-C | [CH2]c1ccc(N)cc1 + [CH]=C=O | 78.7 |

NCC(O)C=CC(=O)c1ccc([N+](=O)[O-])cc1:

| bond | radicals formed | enthalpy of homolysis (kcal/mol) |
| --- | --- | --- |
| C-H | NCC(O)C=CC(=O)c1c[c]c([N+](=O)[O-])cc1 + [H] (hydrogen atom) | 115.4 |
| C-H | NCC(O)C=CC(=O)c1[c]cc([N+](=O)[O-])cc1 + [H] (hydrogen atom) | 114.2 |
| C-H | NCC(O)[C]=CC(=O)c1ccc([N+](=O)[O-])cc1 + [H] (hydrogen atom) | 110.1 |
| C-H | NCC(O)C=[C]C(=O)c1ccc([N+](=O)[O-])cc1 + [H] (hydrogen atom) | 108.8 |
| O-H | NCC([O])C=CC(=O)c1ccc([N+](=O)[O-])cc1 + [H] (hydrogen atom) | 108.1 |
| N-H | [NH]CC(O)C=CC(=O)c1ccc([N+](=O)[O-])cc1 + [H] (hydrogen atom) | 100.8 |
| C-C | [CH]=CC(O)CN + O=[C]c1ccc([N+](=O)[O-])cc1 | 98.8 |
| C-C | NC[CH]O + [CH]=CC(=O)c1ccc([N+](=O)[O-])cc1 | 98.8 |
| C-C | NCC(O)C=C[C]=O + O=[N+]([O-])c1cc[c]cc1 | 97.2 |
| C-H | N[CH]C(O)C=CC(=O)c1ccc([N+](=O)[O-])cc1 + [H] (hydrogen atom) | 94.4 |
| C-N | [NH2] (amino radical) + [CH2]C(O)C=CC(=O)c1ccc([N+](=O)[O-])cc1 | 89.7 |
| C-O | NC[CH]C=CC(=O)c1ccc([N+](=O)[O-])cc1 + [OH] (hydroxyl radical) | 81.7 |
| C-H | NC[C](O)C=CC(=O)c1ccc([N+](=O)[O-])cc1 + [H] (hydrogen atom) | 68.5 |
| C-C | [CH2]N + O=C(C=C[CH]O)c1ccc([N+](=O)[O-])cc1 | 54.5 |